# Bond strengths of chloromethylcyclopropane (ClCC1CC1), calculated (gas phase, 298.15 K, machine-learned potential, ±1.7 kJ/mol)

bond: radicals formed, bond dissociation enthalpy (kJ/mol)
- C-Cl: chlorine atom ([Cl]) + [CH2]C1CC1, 344.1
- C-H: Cl[CH]C1CC1 + hydrogen atom ([H]), 399.2
- C-C: [CH2]Cl + [CH]1CC1, 409.3
- C-H: ClC[C]1CC1 + hydrogen atom ([H]), 442.9
- C-H: ClCC1[CH]C1 + hydrogen atom ([H]), 456.0